**Geometry and vibrations of C1OC[C@@H]2CC[C@H]3CN[C@@]32O1, C8H13NO2 (calculated, gas phase, Å, at the energy minimum)**

Vibrational wavenumbers, cm⁻¹: 139, 176, 214, 267, 302, 335, 399, 465, 505, 519, 558, 563, 647, 684, 716, 811, 856, 870, 897, 900, 919, 970, 988, 1006, 1013, 1043, 1082, 1104, 1122, 1152, 1165, 1173, 1188, 1193, 1201, 1231, 1264, 1278, 1287, 1290, 1304, 1335, 1359, 1374, 1384, 1424, 1475, 1496, 1504, 1516, 1523, 1540, 1551, 2997, 3001, 3025, 3037, 3056, 3062, 3074, 3111, 3118, 3129, 3132, 3144, 3509
Zero-point energy: 5.745 eV
Entropy at 298.15 K (vibrations below 60 cm^-1 counted as 60): 373.3 J/(mol K)
Rotational constants (GHz): 1.727, 1.221, 0.913

24
C1OC[C@@H]2CC[C@H]3CN[C@@]32O1 C8H13NO2
H -1.2027 2.5138 -0.4024
H 2.4276 -0.0405 -1.6303
H -2.0399 1.2251 1.9262
H 0.8610 -1.7941 0.1979
O 0.4651 1.3589 -0.8337
H -1.0231 -1.1191 -2.0181
C 0.7459 -1.1889 -0.7068
C -1.3757 -1.4222 0.1435
H -0.6209 -2.7590 -1.4634
N 1.8816 0.0342 0.4812
C 0.4950 0.1450 -0.0669
H -1.0687 -2.1546 0.8910
C -1.0248 0.8980 1.6900
H -0.5614 0.4687 2.5755
H -1.4952 0.5639 -0.2951
H -2.4556 -1.4888 0.0196
C -0.1867 2.3565 -0.0248
H 0.3878 3.2723 -0.1227
H 2.3095 0.9525 0.5232
C -0.9352 0.0194 0.4694
C -0.5980 -1.7039 -1.2015
C 2.2213 -0.7166 -0.8029
H 3.0001 -1.4656 -0.6930
O -0.2070 2.0452 1.3443